Distorted molecules, computed positions (Å) and forces (kcal/mol/Å, ±0.2). Atoms in the order of the SMILES, hydrogens last

**CC(C)[C@@H]1CC[C@@H](N)C1=O**

Energy above the relaxed shape: 182.8 kcal/mol

{"atoms": ["C", "C", "C", "C", "C", "C", "C", "N", "C", "O", "H", "H", "H", "H", "H", "H", "H", "H", "H", "H", "H", "H", "H", "H", "H"],
 "positions": [[1.835, 2.004, -0.202], [1.362, 0.799, 0.472], [0.905, 1.005, 1.891], [0.44, -0.097, -0.644], [-0.823, 0.792, -0.709], [-1.72, -0.441, -1.239], [-1.309, -1.735, -0.213], [-1.647, -3.051, -0.774], [0.189, -1.363, -0.165], [0.966, -2.265, 0.087], [2.772, 2.675, 0.58], [0.965, 2.834, -0.098], [2.457, 2.172, -0.894], [2.322, 0.273, 0.521], [0.79, -0.132, 2.399], [0.257, 1.54, 2.008], [1.815, 1.061, 2.577], [0.959, -0.065, -1.43], [-1.423, 1.217, 0.182], [-0.858, 1.655, -1.419], [-2.736, -0.196, -1.181], [-1.546, -0.625, -2.208], [-1.705, -1.409, 0.81], [-1.003, -3.589, -0.457], [-2.547, -3.411, -0.261]],
 "forces": [[-94.6, 137.6, 198.2], [59.8, -67.4, -39.9], [321.2, -340.6, -7.2], [-33.4, 180.7, 204.5], [-71.5, -47.6, -33.0], [-4.1, 10.3, 113.4], [-22.7, 95.0, -34.0], [-158.9, 101.3, 2.3], [-52.3, -139.0, 14.7], [21.3, 12.7, 3.1], [-62.2, -44.4, -26.2], [46.5, -34.4, -22.3], [85.2, -3.3, -150.7], [-8.1, -20.4, 8.5], [-24.4, 59.0, -37.0], [-293.1, 241.4, 65.6], [-22.3, 33.9, -26.9], [90.6, 4.1, -145.8], [43.4, -23.7, -12.9], [13.6, -23.6, 5.9], [-39.8, 2.4, 7.1], [27.0, -26.7, -80.0], [1.9, -18.4, -26.7], [128.0, -112.6, 53.0], [48.9, 23.4, -33.5]]}

**C/N=C/CP(C)C**

Energy above the relaxed shape: 24.5 kcal/mol

{"atoms": ["C", "N", "C", "C", "P", "C", "C", "H", "H", "H", "H", "H", "H", "H", "H", "H", "H", "H", "H"],
 "positions": [[1.881, 1.821, -2.021], [0.93, 0.74, -1.661], [1.309, 0.089, -0.562], [0.455, -0.984, -0.057], [-0.408, -0.332, 1.496], [-1.662, 0.622, 0.725], [-1.448, -1.876, 1.907], [1.463, 2.789, -2.096], [2.753, 1.936, -1.317], [2.274, 1.519, -3.0], [2.18, 0.386, 0.025], [-0.212, -1.313, -0.676], [1.056, -1.87, 0.287], [-2.163, 0.06, -0.092], [-1.17, 1.538, 0.199], [-2.422, 1.066, 1.383], [-1.959, -2.145, 0.854], [-0.747, -2.698, 2.178], [-2.158, -1.614, 2.665]],
 "forces": [[29.4, -35.4, 3.3], [41.8, -8.2, 65.7], [-28.8, 35.9, -68.4], [87.5, 13.4, 116.4], [18.0, -39.5, 25.6], [-17.1, 58.3, -55.3], [21.0, -2.0, -76.5], [-22.7, 17.6, -4.4], [-16.7, -9.0, -10.8], [0.7, 9.2, 3.7], [1.2, 0.1, -2.8], [-90.4, -37.6, -91.1], [-7.8, 18.8, -3.9], [2.0, 6.6, 10.8], [-16.5, -35.2, 19.5], [7.2, -9.2, 1.2], [17.6, 7.8, 58.4], [-17.6, 12.6, 1.2], [-8.8, -4.3, 7.7]]}

**C=C[C@@H](N/C=C\C(C)=O)P(C)C**

Energy above the relaxed shape: 6.8 kcal/mol

{"atoms": ["C", "C", "C", "N", "C", "C", "C", "C", "O", "P", "C", "C", "H", "H", "H", "H", "H", "H", "H", "H", "H", "H", "H", "H", "H", "H", "H", "H"],
 "positions": [[0.084, -2.648, 1.857], [0.514, -2.751, 0.601], [0.339, -1.709, -0.464], [-0.404, -0.565, -0.01], [-1.446, -0.037, -0.66], [-2.055, 1.144, -0.323], [-1.577, 1.952, 0.766], [-2.37, 3.177, 0.987], [-0.606, 1.627, 1.466], [2.033, -1.29, -1.17], [1.538, 0.017, -2.358], [2.677, -0.237, 0.188], [0.272, -3.44, 2.566], [-0.468, -1.786, 2.204], [1.066, -3.63, 0.288], [-0.206, -2.15, -1.305], [-0.067, 0.008, 0.761], [-1.81, -0.613, -1.504], [-2.902, 1.473, -0.902], [-1.738, 3.835, 1.758], [-3.283, 3.005, 1.497], [-2.492, 3.798, 0.142], [1.001, -0.426, -3.196], [0.916, 0.784, -1.893], [2.44, 0.485, -2.751], [3.65, 0.152, -0.113], [2.82, -0.839, 1.084], [2.023, 0.606, 0.418]],
 "forces": [[0.2, -0.5, 0.4], [-0.1, -0.1, -0.2], [0.3, -0.2, -0.4], [-0.3, 0.4, 0.1], [-0.7, -0.8, -1.4], [5.6, -7.0, -1.8], [-3.5, -24.3, -17.2], [63.1, 57.2, 76.3], [-3.9, 7.4, 1.4], [0.4, 0.1, 0.0], [0.1, 0.5, 0.7], [0.6, -0.2, -0.1], [0.0, 0.1, 0.0], [-0.2, 0.4, -0.1], [0.0, 0.1, 0.1], [-0.1, 0.1, 0.1], [0.1, -0.1, 0.0], [0.1, -0.3, 0.0], [0.0, -0.1, 0.2], [-29.9, -29.6, -35.6], [-23.1, -9.1, 3.5], [-7.9, 6.5, -25.4], [-0.4, -0.2, -0.4], [0.3, -0.3, -0.2], [0.0, 0.0, -0.1], [-0.4, -0.1, 0.1], [-0.1, 0.1, -0.1], [-0.2, 0.1, 0.1]]}

**NC[C@@H]1O[C@@H]1C(F)(F)F**

Energy above the relaxed shape: 6.4 kcal/mol

{"atoms": ["N", "C", "C", "O", "C", "C", "F", "F", "F", "H", "H", "H", "H", "H", "H"],
 "positions": [[1.721, 0.298, -1.749], [0.954, -0.417, -0.733], [-0.446, 0.114, -0.762], [-0.732, 1.29, -0.08], [-1.337, 0.239, 0.388], [-0.98, -0.191, 1.788], [0.231, 0.192, 2.175], [-1.045, -1.525, 1.893], [-1.857, 0.317, 2.661], [1.839, 1.262, -1.466], [2.647, -0.096, -1.836], [0.919, -1.472, -1.007], [1.368, -0.343, 0.273], [-0.927, 0.04, -1.732], [-2.409, 0.201, 0.228]],
 "forces": [[0.6, 0.0, -0.5], [0.4, 1.1, 0.3], [2.6, -32.2, -12.8], [46.7, 116.5, -26.3], [-44.2, -73.8, 33.5], [-3.3, -8.8, 1.5], [0.8, 1.2, -0.4], [0.2, -0.6, 1.6], [-0.3, 1.0, 1.0], [0.4, 0.4, -0.2], [0.0, 0.0, 0.1], [-0.2, 0.4, 0.0], [0.0, -0.2, 0.1], [-0.1, 0.9, 0.0], [-3.6, -5.8, 2.1]]}